Geometry, calculated (gas phase, Å, at the energy minimum)

22
C7H12N2O
C 1.708 0.584 0.374
C -2.238 0.343 -0.822
H -2.539 0.886 0.072
H 1.476 -1.466 -0.128
H -0.910 -0.163 1.270
C -0.484 -0.678 0.408
H -2.828 -0.583 -0.882
C 1.283 1.710 1.270
C 1.038 -0.784 0.597
H 0.697 -0.692 -2.027
H 1.968 2.543 1.152
N -0.808 0.082 -0.781
N 1.547 -1.653 3.014
O 2.521 0.705 -0.509
H 1.251 1.391 2.312
H -0.834 -1.604 -2.080
C 1.332 -1.287 1.938
C -0.387 -0.602 -1.995
H -2.469 0.954 -1.692
H -0.909 -1.694 0.391
H -0.696 -0.014 -2.856
H 0.281 2.022 0.976
SMILES: CC(=O)[C@@H](C#N)CN(C)C

20
C6H9NO3S
O 0.339 0.908 1.453
C -0.898 0.329 -0.959
S 0.714 0.219 -1.759
C 0.326 -1.318 2.325
H -1.622 0.083 -1.732
O 1.439 -0.835 -1.102
H -1.052 1.353 -0.625
C 1.506 1.749 -1.394
H 0.985 -2.014 1.804
H -0.699 -1.645 -0.113
C -2.352 -0.706 0.730
C -0.983 -0.643 0.212
H 1.592 1.857 -0.317
H -0.559 -1.871 2.639
C -0.047 -0.231 1.368
H 2.484 1.686 -1.865
H 0.838 -0.900 3.185
N -3.426 -0.737 1.157
O 0.487 0.160 -3.172
H 0.927 2.556 -1.835
SMILES: CC(=O)[C@@H](C#N)CS(C)(=O)=O